Computed tautomeric equilibria (gas phase, 298.15 K, machine-learned potential, ±0.02 eV)

| tautomer A | tautomer B | ΔH (A to B) (eV) | ΔG (A to B) (eV) |
| --- | --- | --- | --- |
| O=C1C=C2N=CC(C(=O)O)C2=CC1 | O=C(O)c1c[nH]c2cc(O)ccc12 | -1.425 | -1.393 |
| O=C1C=CC2C(=C1)N=CC2=C(O)O | O=C(O)c1c[nH]c2cc(O)ccc12 | -2.374 | -2.352 |
| O=C1CC=C2C(C(=O)O)=CN=C2C1 | O=C(O)c1c[nH]c2cc(O)ccc12 | -1.254 | -1.221 |
| O=C(O)C1C=Nc2cc(O)ccc21 | O=C(O)c1c[nH]c2cc(O)ccc12 | -0.719 | -0.713 |
| CSC1=C(O)CCC(S)C1 | CSC1CC(S)CCC1=O | -0.189 | -0.193 |
| CSC1CC(S)CC=C1O | CSC1CC(S)CCC1=O | -0.366 | -0.381 |
| CCN1CCC(=C(N)O)CC1 | CCN1CCC(C(N)=O)CC1 | -1.034 | -1.069 |
| CCN1CCC(C(=N)O)CC1 | CCN1CCC(C(N)=O)CC1 | -0.493 | -0.534 |
| CC(=CO)CCO | CC(C=O)CCO | -0.232 | -0.239 |
| CC=c1ccc2c(c1)N=C(C=O)N=2 | C=Cc1ccc2nc(C=O)[nH]c2c1 | -1.146 | -1.124 |
| C=Cc1ccc2c(c1)=NC(=CO)N=2 | C=Cc1ccc2nc(C=O)[nH]c2c1 | -1.000 | -1.013 |
| C=Cc1ccc2c(c1)=NC(C=O)N=2 | C=Cc1ccc2nc(C=O)[nH]c2c1 | -1.506 | -1.487 |
| C=Cc1ccc2[nH]c(C=O)nc2c1 | C=Cc1ccc2nc(C=O)[nH]c2c1 | -0.010 | -0.011 |
| NCN=C(O)c1cccc(N)c1 | NCNC(=O)c1cccc(N)c1 | -0.501 | -0.526 |
| C=Cc1ccc(C(=C)O)nn1 | C=Cc1ccc(C(C)=O)nn1 | -0.359 | -0.398 |